Electron affinities of radicals, calculated (isolated molecules, 298.15 K, ±0.03 eV)

{"radical": "[NH]C(=O)c1ccc(C(O)Cc2nnon2)cc1", "anion": "[NH-]C(=O)c1ccc(C(O)Cc2nnon2)cc1", "electron_affinity_ev": 3.270}
{"radical": "NC(=O)c1ccc(C([O])Cc2nnon2)cc1", "anion": "NC(=O)c1ccc(C([O-])Cc2nnon2)cc1", "electron_affinity_ev": 3.054}